Reaction energies (calculated, isolated molecules, 298.15 K, from a machine-learned potential, ±0.02 eV)

{"reaction": "CPN(C)C + ClCl → CN(C)PCCl + Cl", "type": "chlorination of a saturated carbon", "delta_h_ev": -1.169, "gibbs_energy_of_reaction_ev": -1.147}
{"reaction": "CPN(C)C + ClCl → CPN(C)CCl + Cl", "type": "chlorination of a saturated carbon", "delta_h_ev": -1.491, "gibbs_energy_of_reaction_ev": -1.472}